Reaction thermochemistry, computed (isolated molecules, 298.15 K, machine-learned potential, ±0.03 eV):

reaction: type | heat of reaction (eV)
C[Si](C)(C)CC(=O)Cc1cccs1 + hydrogen cyanide, C#N -> C[Si](C)(C)CC(O)(C#N)Cc1cccs1: addition of hydrogen cyanide to the carbonyl group | -0.414
Cc1ccc(CC(=O)CC2CCC2)cc1 + methane, C -> (2-oxopropyl)cyclobutane, CC(=O)CC1CCC1 + Cc1ccc(C)cc1: exchange of groups with methane | 0.128
N#CCC(=O)CBr + ammonia, N -> N#CCC(=O)CN + hydrogen bromide, Br: exchange of bromine for amino | 0.073
N#CCC(=O)CC(=O)OO + water, O -> N#CCC(O)(O)CC(=O)OO: hydration of the carbonyl group | -0.478